Computed conformers (isolated molecules, atoms numbered as in the SMILES, hydrogens last, ±0.1 kcal/mol):

COc1ccc(C[C@@](O)(OC)[Si](C)(C)C)cc1:

conformer: shape, energy above the lowest (kcal/mol)
1: C1-O2-C3-C4 0°; C5-C6-C7-C8 61°; C6-C7-C8-O9 172°; C7-C8-O9-H25 -177°; C7-C8-O10-C11 -58°, 0.00
2: C1-O2-C3-C4 0°; C5-C6-C7-C8 112°; C6-C7-C8-O9 74°; C7-C8-O9-H25 -178°; C7-C8-O10-C11 -53°, 0.13
3: C1-O2-C3-C4 0°; C5-C6-C7-C8 -117°; C6-C7-C8-O9 172°; C7-C8-O9-H25 50°; C7-C8-O10-C11 179°, 0.16
4: C1-O2-C3-C4 -1°; C5-C6-C7-C8 96°; C6-C7-C8-O9 -50°; C7-C8-O9-H25 42°; C7-C8-O10-C11 -158°, 0.69
5: C1-O2-C3-C4 179°; C5-C6-C7-C8 64°; C6-C7-C8-O9 173°; C7-C8-O9-H25 32°; C7-C8-O10-C11 -67°, 1.74

O/N=C(/COC(F)(F)F)C(F)(F)F:

1: H14-O1-N2-C3 180°; N2-C3-C4-O5 110°; C3-C4-O5-C6 165°; C4-O5-C6-F7 177°; N2-C3-C10-F11 177°, 0.00
2: H14-O1-N2-C3 179°; N2-C3-C4-O5 118°; C3-C4-O5-C6 -85°; C4-O5-C6-F7 -177°; N2-C3-C10-F11 57°, 0.44
3: H14-O1-N2-C3 179°; N2-C3-C4-O5 117°; C3-C4-O5-C6 -73°; C4-O5-C6-F7 -171°; N2-C3-C10-F11 177°, 0.47
4: H14-O1-N2-C3 -180°; N2-C3-C4-O5 1°; C3-C4-O5-C6 -180°; C4-O5-C6-F7 -60°; N2-C3-C10-F11 61°, 2.05
5: H14-O1-N2-C3 180°; N2-C3-C4-O5 2°; C3-C4-O5-C6 -101°; C4-O5-C6-F7 -66°; N2-C3-C10-F11 62°, 2.07

N#C[C@@H]1C[C@@H](Cl)C[C@H](N)CS1:

1: C7-C8-N9-H19 -69°, 0.00
2: C7-C8-N9-H19 168°, 0.91
3: C7-C8-N9-H19 177°, 1.05
4: C7-C8-N9-H19 -73°, 1.36
5: C7-C8-N9-H19 -59°, 1.75

N#C[C@@H]1C[C@H](Cl)C[C@H](N)CS1:

1: C7-C8-N9-H19 -59°, 0.00
2: C7-C8-N9-H19 169°, 1.51
3: C7-C8-N9-H19 -65°, 1.65
4: C7-C8-N9-H19 173°, 1.86
5: C7-C8-N9-H19 62°, 3.59

OCCc1ccnc(-c2cccs2)n1:

1: H15-O1-C2-C3 -61°; O1-C2-C3-C4 71°; C2-C3-C4-C5 153°; N7-C8-C9-C10 1°; hydrogen bond O1-H···N14 2.10 Å, 0.00
2: H15-O1-C2-C3 -58°; O1-C2-C3-C4 69°; C2-C3-C4-C5 156°; N7-C8-C9-C10 -177°; hydrogen bond O1-H···N14 2.05 Å, 0.16
3: H15-O1-C2-C3 -51°; O1-C2-C3-C4 70°; C2-C3-C4-C5 139°; N7-C8-C9-C10 180°; hydrogen bond O1-H···N14 2.01 Å, 0.20
4: H15-O1-C2-C3 72°; O1-C2-C3-C4 -65°; C2-C3-C4-C5 105°; N7-C8-C9-C10 0°, 1.87

CC(C)(C)Nc1n[nH]c([Si](C)(C)C)n1:

1: C1-C2-N5-C6 71°; C2-N5-C6-N7 -25°; N8-C9-Si10-C11 3°, 0.00
2: C1-C2-N5-C6 -76°; C2-N5-C6-N7 -149°; N8-C9-Si10-C11 -119°, 0.46